**Enthalpies of isomers of C10H8FNO2 (calculated, gas phase, 298.15 K, from a machine-learned potential, ±0.01 eV)**

isomer: relative enthalpy (eV)
O=[N+]([O-])/C=C/C=C/c1ccc(F)cc1: 0.000
O=[N+]([O-])/C=C\C=C\c1ccc(F)cc1: 0.071
O=[N+]([O-])/C=C/C=C\c1ccc(F)cc1: 0.111
O=[N+]([O-])/C=C\C=C/c1ccc(F)cc1: 0.210